## Computed conformers (isolated molecules, atoms numbered as in the SMILES, hydrogens last, from a machine-learned potential, ±0.4 kJ/mol)

### O=S(=O)(N[C@@H](O)c1cc2c(cn1)[C@H](Cl)CS2)C1CCCC1

conformer: shape, ΔE (kJ/mol)
1: O1-S2-N4-C5 180°; S2-N4-C5-O6 83°; N4-C5-O6-H24 124°; N4-C5-C7-C8 54°; O1-S2-C17-C18 -65°; hydrogen bond O6-H···N12 1.93 Å, 0.0
2: O1-S2-N4-C5 -40°; S2-N4-C5-O6 80°; N4-C5-O6-H24 -55°; N4-C5-C7-C8 -149°; O1-S2-C17-C18 178°; hydrogen bond O6-H···O1 2.11 Å, 5.1
3: O1-S2-N4-C5 2°; S2-N4-C5-O6 63°; N4-C5-O6-H24 -74°; N4-C5-C7-C8 -135°; O1-S2-C17-C18 -173°; hydrogen bond O6-H···O1 2.14 Å, 5.9
4: O1-S2-N4-C5 -149°; S2-N4-C5-O6 170°; N4-C5-O6-H24 81°; N4-C5-C7-C8 101°; O1-S2-C17-C18 -56°; hydrogen bond O6-H···N12 2.15 Å, 9.4
5: O1-S2-N4-C5 -16°; S2-N4-C5-O6 168°; N4-C5-O6-H24 83°; N4-C5-C7-C8 99°; O1-S2-C17-C18 -69°; hydrogen bond O6-H···N12 2.12 Å, 10.5

### C#CCOC(=O)[C@@H](O)[N+](=O)[O-]

1: C2-C3-O4-C5 81°; C3-O4-C5-O6 0°; O4-C5-C7-O8 173°; C5-C7-O8-H16 24°; C5-C7-N9-O10 104°; hydrogen bond O8-H···O6 2.14 Å, 0.0
2: C2-C3-O4-C5 -78°; C3-O4-C5-O6 -6°; O4-C5-C7-O8 165°; C5-C7-O8-H16 29°; C5-C7-N9-O10 95°; hydrogen bond O8-H···O6 2.18 Å, 0.3
3: C2-C3-O4-C5 178°; C3-O4-C5-O6 -2°; O4-C5-C7-O8 170°; C5-C7-O8-H16 27°; C5-C7-N9-O10 102°; hydrogen bond O8-H···O6 2.16 Å, 1.1
4: C2-C3-O4-C5 -179°; C3-O4-C5-O6 -2°; O4-C5-C7-O8 171°; C5-C7-O8-H16 26°; C5-C7-N9-O10 105°; hydrogen bond O8-H···O6 2.15 Å, 1.2

16
C#CCOC(=O)[C@@H](O)[N+](=O)[O-] conformer 1, 0.0 kJ/mol
C -3.3076 -0.6343 1.3536
C -2.5501 0.1072 0.7840
C -1.6374 1.0155 0.1031
O -0.2600 0.6965 0.4020
C 0.2506 -0.3040 -0.3038
O -0.3139 -0.9516 -1.1420
C 1.7189 -0.5499 0.0385
O 2.1803 -1.6725 -0.5698
N 2.4680 0.6932 -0.4653
O 2.8280 1.4987 0.3732
O 2.6180 0.7772 -1.6700
H -3.9767 -1.2914 1.8517
H -1.7641 2.0330 0.4582
H -1.7854 0.9750 -0.9733
H 1.9034 -0.5640 1.1075
H 1.6279 -1.8287 -1.3477

16
C#CCOC(=O)[C@@H](O)[N+](=O)[O-] conformer 2, 0.3 kJ/mol
C -1.6568 0.3355 2.7062
C -1.3100 0.9971 1.7630
C -0.8936 1.7748 0.6044
O -0.5268 0.9071 -0.4923
C 0.6723 0.3485 -0.3874
O 1.4936 0.5671 0.4606
C 0.9253 -0.6718 -1.4950
O 2.2407 -0.9931 -1.5758
N 0.0789 -1.8995 -1.1119
O -1.0256 -1.9795 -1.6182
O 0.5758 -2.6704 -0.3147
H -1.9575 -0.2502 3.5395
H -1.7136 2.3702 0.2168
H -0.0502 2.4154 0.8504
H 0.5281 -0.3565 -2.4536
H 2.6194 -0.8947 -0.6919

16
C#CCOC(=O)[C@@H](O)[N+](=O)[O-] conformer 3, 1.1 kJ/mol
C -3.1399 -2.2567 -0.5364
C -2.4209 -1.4797 0.0345
C -1.5720 -0.5432 0.7502
O -0.5337 -0.0994 -0.1550
C 0.2874 0.7990 0.3661
O 0.2147 1.2782 1.4661
C 1.4120 1.1765 -0.5962
O 2.1035 2.2526 -0.1421
N 2.3153 -0.0646 -0.6726
O 2.2025 -0.7679 -1.6593
O 3.0527 -0.2503 0.2774
H -3.7697 -2.9434 -1.0459
H -1.1026 -1.0116 1.6132
H -2.1342 0.3233 1.0916
H 1.0618 1.3215 -1.6125
H 2.0230 2.2659 0.8210

16
C#CCOC(=O)[C@@H](O)[N+](=O)[O-] conformer 4, 1.2 kJ/mol
C -2.5004 -2.1610 2.0476
C -1.5243 -1.9386 1.3807
C -0.3436 -1.7031 0.5682
O -0.1410 -0.2730 0.4797
C 0.8999 0.0809 -0.2578
O 1.6712 -0.6603 -0.8057
C 1.0259 1.5981 -0.3787
O 2.1991 1.9459 -0.9675
N -0.1691 2.0390 -1.2370
O -1.0927 2.5828 -0.6609
O -0.0963 1.7859 -2.4254
H -3.3646 -2.3522 2.6342
H 0.5414 -2.1547 1.0117
H -0.4670 -2.1008 -0.4371
H 0.8832 2.1073 0.5685
H 2.4783 1.2038 -1.5204

### NC[N@@]1C[C@@H]1c1ccc(Cl)cc1

1: H13-N1-C2-N3 62°; N1-C2-N3-C4 -157°; C4-C5-C6-C7 127°, 0.0
2: H13-N1-C2-N3 -62°; N1-C2-N3-C4 90°; C4-C5-C6-C7 127°, 0.6
3: H13-N1-C2-N3 -178°; N1-C2-N3-C4 84°; C4-C5-C6-C7 127°, 7.6
4: H13-N1-C2-N3 174°; N1-C2-N3-C4 -153°; C4-C5-C6-C7 57°, 13.1

### F[C@@H]1C[C@@H]2c3ocnc3C[C@@H]2CS1

1: differs in other angles, 0.0
2: differs in other angles, 4.4
3: differs in other angles, 11.4

### F[C@@H]1C[C@H]2c3ocnc3C[C@@H]2CS1

1: F1 on C2 axial; C5 on C4 equatorial; C10 on C11 equatorial, 0.0
2: differs in other angles, 31.1

### F[C@@H]1C[C@H]2c3ocnc3C[C@H]2CS1

1: differs in other angles, 0.0
2: F1 on C2 axial; C5 on C4 equatorial; C10 on C11 axial, 1.4
3: differs in other angles, 4.4
4: differs in other angles, 14.3